# Calculated effects of one substituent (isolated molecules, 298.15 K, ±0.6 kcal/mol)

## Bond dissociation enthalpy

| substituent | molecule | product | bond dissociation enthalpy (kcal/mol) |
| --- | --- | --- | --- |
| carboxy | O=C(O)CNC[N+](=O)[O-] | [NH]CC(=O)O + [CH2][N+](=O)[O-] | 86.9 |
| methoxycarbonyl | COC(=O)CNC[N+](=O)[O-] | COC(=O)C[NH] + [CH2][N+](=O)[O-] | 87.0 |
| bromo | O=[N+]([O-])CNCBr | [CH2][N+](=O)[O-] + [NH]CBr | 87.1 |
| aminomethyl | NCCNC[N+](=O)[O-] | [NH]CCN + [CH2][N+](=O)[O-] | 87.3 |
| amino | NCNC[N+](=O)[O-] | [NH]CN + [CH2][N+](=O)[O-] | 87.4 |
| acetyl | CC(=O)CNC[N+](=O)[O-] | CC(=O)C[NH] + [CH2][N+](=O)[O-] | 87.4 |
| vinyl | C=CCNC[N+](=O)[O-] | C=CC[NH] + [CH2][N+](=O)[O-] | 88.5 |
| phenyl | O=[N+]([O-])CNCc1ccccc1 | [CH2][N+](=O)[O-] + [NH]Cc1ccccc1 | 88.6 |

| substituent | molecule | product | bond dissociation enthalpy (kcal/mol) |
| --- | --- | --- | --- |
| cyclopropyl | COC(=O)c1ccc(C2CC2)nc1 | COC(=O)c1[c]cc(C2CC2)nc1 + [H] | 113.0 |
| methyl | COC(=O)c1ccc(C)nc1 | COC(=O)c1[c]cc(C)nc1 + [H] | 113.2 |
| phenyl | COC(=O)c1ccc(-c2ccccc2)nc1 | COC(=O)c1[c]cc(-c2ccccc2)nc1 + [H] | 113.4 |
| vinyl | C=Cc1ccc(C(=O)OC)cn1 | C=Cc1c[c]c(C(=O)OC)cn1 + [H] | 113.4 |
| hydroxymethyl | COC(=O)c1ccc(CO)nc1 | COC(=O)c1[c]cc(CO)nc1 + [H] | 113.8 |
| acetoxy | COC(=O)c1ccc(OC(C)=O)nc1 | COC(=O)c1[c]cc(OC(C)=O)nc1 + [H] | 113.9 |
| carboxy | COC(=O)c1ccc(C(=O)O)nc1 | COC(=O)c1[c]cc(C(=O)O)nc1 + [H] | 114.0 |
| fluoro | COC(=O)c1ccc(F)nc1 | COC(=O)c1[c]cc(F)nc1 + [H] | 114.3 |

## Deprotonation enthalpy

| substituent | molecule | product | deprotonation enthalpy (kcal/mol) |
| --- | --- | --- | --- |
| acetamido | CC(=O)Nc1ccc2nc(CN)[nH]c2c1 | CC(=O)Nc1ccc2nc(CN)[n-]c2c1 | 334.7 |
| chloro | NCc1nc2ccc(Cl)cc2[nH]1 | NCc1nc2ccc(Cl)cc2[n-]1 | 334.8 |
| ethynyl | C#Cc1ccc2nc(CN)[nH]c2c1 | C#Cc1ccc2nc(CN)[n-]c2c1 | 335.4 |
| acetoxy | CC(=O)Oc1ccc2nc(CN)[nH]c2c1 | CC(=O)Oc1ccc2nc(CN)[n-]c2c1 | 336.5 |
| fluoro | NCc1nc2ccc(F)cc2[nH]1 | NCc1nc2ccc(F)cc2[n-]1 | 336.9 |
| phenyl | NCc1nc2ccc(-c3ccccc3)cc2[nH]1 | NCc1nc2ccc(-c3ccccc3)cc2[n-]1 | 336.9 |
| benzyl | NCc1nc2ccc(Cc3ccccc3)cc2[nH]1 | NCc1nc2ccc(Cc3ccccc3)cc2[n-]1 | 338.3 |
| hydroxy | NCc1nc2ccc(O)cc2[nH]1 | NCc1nc2ccc(O)cc2[n-]1 | 340.1 |